## Reaction thermochemistry, computed (isolated molecules, 298.15 K, ±0.03 eV)

reaction	type	reaction enthalpy (eV)
O=[N+]([O-])C1CN(CO)CCO1 + 3 hydrogen ([H][H]) -> NC1CN(CO)CCO1 + 2 water (O)	reduction of the nitro group with hydrogen	-4.884
O=[N+]([O-])C1CN(CO)CCO1 -> O=CN1CCOC([N+](=O)[O-])C1 + hydrogen ([H][H])	loss of hydrogen from the alcohol	0.062
O=[N+]([O-])C1CN(CO)CCO1 + chlorine (ClCl) -> O=[N+]([O-])C1CN(C(O)Cl)CCO1 + hydrogen chloride (Cl)	chlorination of a saturated carbon	-1.536
O=[N+]([O-])C1CN(CO)CCO1 + chlorine (ClCl) -> O=[N+]([O-])C1CN(CO)CC(Cl)O1 + hydrogen chloride (Cl)	chlorination of a saturated carbon	-1.342
O=[N+]([O-])C1CN(Cl)CCO1 + chlorine (ClCl) -> O=[N+]([O-])C1OCCN(Cl)C1Cl + hydrogen chloride (Cl)	chlorination of a saturated carbon	-1.291
O=[N+]([O-])C1CN(Cl)CCO1 + chlorine (ClCl) -> O=[N+]([O-])C1(Cl)CN(Cl)CCO1 + hydrogen chloride (Cl)	chlorination of a saturated carbon	-1.276
O=[N+]([O-])C1CN(Cl)CCO1 + 3 hydrogen ([H][H]) -> NC1CN(Cl)CCO1 + 2 water (O)	reduction of the nitro group with hydrogen	-4.978
O=[N+]([O-])C1CN(S)CCO1 + chlorine (ClCl) -> O=[N+]([O-])C1CN(S)C(Cl)CO1 + hydrogen chloride (Cl)	chlorination of a saturated carbon	-1.424
O=[N+]([O-])C1CN(S)CCO1 + chlorine (ClCl) -> O=[N+]([O-])C1OCCN(S)C1Cl + hydrogen chloride (Cl)	chlorination of a saturated carbon	-1.232
O=[N+]([O-])C1CN(S)CCO1 + 3 hydrogen ([H][H]) -> NC1CN(S)CCO1 + 2 water (O)	reduction of the nitro group with hydrogen	-4.793
O=[N+]([O-])C1CN(c2ccccc2)CCO1 + nitric acid (O[N+](=O)[O-]) -> O=[N+]([O-])c1ccc(N2CCOC([N+](=O)[O-])C2)cc1 + water (O)	nitration of the aromatic ring with nitric acid	-1.345
O=[N+]([O-])C1CN(c2ccccc2)CCO1 + nitric acid (O[N+](=O)[O-]) -> O=[N+]([O-])c1cccc(N2CCOC([N+](=O)[O-])C2)c1 + water (O)	nitration of the aromatic ring with nitric acid	-1.174
O=[N+]([O-])C1CN(c2ccccc2)CCO1 + chlorine (ClCl) -> O=[N+]([O-])C1OCCN(c2ccccc2)C1Cl + hydrogen chloride (Cl)	chlorination of a saturated carbon	-1.385
O=[N+]([O-])C1CN(c2ccccc2)CCO1 + chlorine (ClCl) -> O=[N+]([O-])C1CN(c2ccc(Cl)cc2)CCO1 + hydrogen chloride (Cl)	chlorination of the aromatic ring	-1.108
O=[N+]([O-])C1CN(c2ccccc2)CCO1 + chlorine (ClCl) -> O=[N+]([O-])C1CN(c2ccccc2)CC(Cl)O1 + hydrogen chloride (Cl)	chlorination of a saturated carbon	-1.260
O=[N+]([O-])C1CN(c2ccccc2)CCO1 + 3 hydrogen ([H][H]) -> NC1CN(c2ccccc2)CCO1 + 2 water (O)	reduction of the nitro group with hydrogen	-4.746
O=[N+]([O-])C1CN(c2ccccc2)CCO1 + chlorine (ClCl) -> O=[N+]([O-])C1CN(c2cccc(Cl)c2)CCO1 + hydrogen chloride (Cl)	chlorination of the aromatic ring	-1.280
O=[N+]([O-])C1CNCCO1 + chlorine (ClCl) -> O=[N+]([O-])C1OCCNC1Cl + hydrogen chloride (Cl)	chlorination of a saturated carbon	-1.282
O=[N+]([O-])C1CNCCO1 + chlorine (ClCl) -> O=[N+]([O-])C1(Cl)CNCCO1 + hydrogen chloride (Cl)	chlorination of a saturated carbon	-1.167
O=[N+]([O-])C1CNCCO1 + 3 hydrogen ([H][H]) -> NC1CNCCO1 + 2 water (O)	reduction of the nitro group with hydrogen	-4.752
O=[N+]([O-])N1CCOC(Br)C1 + hydrogen chloride (Cl) -> O=[N+]([O-])N1CCOC(Cl)C1 + hydrogen bromide (Br)	exchange of bromine for chlorine	-0.036
O=[N+]([O-])N1CCOC(Br)C1 + ammonia (N) -> NC1CN([N+](=O)[O-])CCO1 + hydrogen bromide (Br)	exchange of bromine for amino	-0.189
O=[N+]([O-])N1CCOC(Br)C1 -> O=[N+]([O-])N1C=COCC1 + hydrogen bromide (Br)	loss of hydrogen bromide	0.507
O=[N+]([O-])N1CCOC(Br)C1 + chlorine (ClCl) -> O=[N+]([O-])N1CCOC(Cl)(Br)C1 + hydrogen chloride (Cl)	chlorination of a saturated carbon	-1.235
O=[N+]([O-])N1CCOC(Br)C1 + chlorine (ClCl) -> O=[N+]([O-])N1CC(Cl)OC(Br)C1 + hydrogen chloride (Cl)	chlorination of a saturated carbon	-1.321
O=[N+]([O-])N1CCOC(CO)C1 -> C=C1CN([N+](=O)[O-])CCO1 + water (O)	loss of water	0.407
O=[N+]([O-])N1CCOC(CO)C1 -> O=CC1CN([N+](=O)[O-])CCO1 + hydrogen ([H][H])	loss of hydrogen from the alcohol	0.928
O=[N+]([O-])N1CCOC(CO)C1 + chlorine (ClCl) -> O=[N+]([O-])N1CCOC(Cl)(CO)C1 + hydrogen chloride (Cl)	chlorination of a saturated carbon	-1.422
O=[N+]([O-])N1CCOC(CO)C1 + chlorine (ClCl) -> O=[N+]([O-])N1CC(Cl)OC(CO)C1 + hydrogen chloride (Cl)	chlorination of a saturated carbon	-1.341
O=[N+]([O-])N1CCOC(CO)C1 + methane (C) -> CC1CN([N+](=O)[O-])CCO1 + methanol (CO)	exchange of groups with methane	0.237
O=[N+]([O-])N1CCOC(F)C1 + chlorine (ClCl) -> O=[N+]([O-])N1CCOC(F)(Cl)C1 + hydrogen chloride (Cl)	chlorination of a saturated carbon	-1.287
O=[N+]([O-])N1CCOC(F)C1 + chlorine (ClCl) -> O=[N+]([O-])N1CCOC(F)C1Cl + hydrogen chloride (Cl)	chlorination of a saturated carbon	-1.107